Calculated reaction enthalpies from bond strengths (isolated molecules, 298.15 K, bond dissociation enthalpies in kJ/mol, from a machine-learned potential, ±2 kJ/mol):

COC(=O)C(O)C#N + C → COC(=O)C(C)O + C#N
Broken: C-C in COC(=O)C(O)C#N 412, C-H in C 438
Formed: C-C in COC(=O)C(C)O 319, C-H in C#N 528
ΔH = 850 - 847 = 3 kJ/mol